## Computed isomers of C7H10O4 (gas phase, 298.15 K, ±0.9 kJ/mol)

isomer,enthalpy above the lowest of these (kJ/mol)
COC(=O)C/C=C\C(=O)CO,0.5
COC(=O)C/C=C/C(=O)CO,0.0